# Heats of reaction (computed, gas phase, 298.15 K, ±0.6 kcal/mol)

reaction,type,heat of reaction (kcal/mol),Gibbs energy of reaction (kcal/mol)
N#CC(O)CCCl + chlorine (ClCl) = N#CC(O)CC(Cl)Cl + hydrogen chloride (Cl),chlorination of a saturated carbon,-26.2,-25.6
N#CC(O)CCCl + water (O) = NC(=O)C(O)CCCl,addition of water to the C≡N bond,-22.9,-11.4
N#CC(O)CCCl + methane (C) = acetonitrile (CC#N) + OCCCCl,exchange of groups with methane,0.5,-0.9
N#CC(O)CCCl = N#CC(=O)CCCl + hydrogen ([H][H]),loss of hydrogen from the alcohol,20.9,11.7
N#CC(O)CCCl + water (O) = N#CC(O)CCO + hydrogen chloride (Cl),exchange of chlorine for hydroxyl,3.8,4.8
N#CC(O)CCCl = N#CC=CCCl + water (O),loss of water,7.9,-3.2
N#CC(O)CCCl = C=CC(O)C#N + hydrogen chloride (Cl),loss of hydrogen chloride,16.4,6.0
N#CC(O)CCCl + chlorine (ClCl) = N#CC(O)(Cl)CCCl + hydrogen chloride (Cl),chlorination of a saturated carbon,-27.4,-26.8
CC(C)(C)CP(=O)(O)O + chlorine (ClCl) = CC(C)(CCl)CP(=O)(O)O + hydrogen chloride (Cl),chlorination of a saturated carbon,-29.5,-28.3
CC(C)(C)CP(=O)(O)O + methane (C) = neopentane (CC(C)(C)C) + methylphosphonic acid (CP(=O)(O)O),exchange of groups with methane,-0.2,-1.3
CC(C)(C)CP(=O)(O)O + chlorine (ClCl) = CC(C)(C)C(Cl)P(=O)(O)O + hydrogen chloride (Cl),chlorination of a saturated carbon,-25.1,-23.7
CC(C)(C)CP(=O)(O)O + methane (C) = ethane (CC) + CC(C)CP(=O)(O)O,exchange of groups with methane,4.3,2.9
ClC1COOC1 + chlorine (ClCl) = ClC1COOC1Cl + hydrogen chloride (Cl),chlorination of a saturated carbon,-30.1,-29.9
ClC1COOC1 + water (O) = OC1COOC1 + hydrogen chloride (Cl),exchange of chlorine for hydroxyl,3.5,3.9
ClC1COOC1 + chlorine (ClCl) = ClC1(Cl)COOC1 + hydrogen chloride (Cl),chlorination of a saturated carbon,-25.8,-24.7
ClC1COOC1 = C1=COOC1 + hydrogen chloride (Cl),loss of hydrogen chloride,13.0,2.0
FC(F)C1C=COC1 + hydrogen chloride (Cl) = FC(F)C1COC(Cl)C1,addition of hydrogen chloride to the C=C bond,-16.2,-4.9
FC(F)C1C=COC1 + water (O) = OC1CC(C(F)F)CO1,addition of water to the C=C bond,-16.5,-4.6
FC(F)C1C=COC1 + bromine (BrBr) = FC(F)C1COC(Br)C1Br,addition of bromine to the C=C bond,-25.5,-13.6
FC(F)C1C=COC1 + hydrogen bromide (Br) = FC(F)C1COCC1Br,addition of hydrogen bromide to the C=C bond,-11.1,-0.1
FC(F)C1C=COC1 + chlorine (ClCl) = FC(F)(Cl)C1C=COC1 + hydrogen chloride (Cl),chlorination of a saturated carbon,-30.4,-29.1
FC(F)C1C=COC1 + water (O) = OC1COCC1C(F)F,addition of water to the C=C bond,-6.0,5.7
FC(F)C1C=COC1 + chlorine (ClCl) = FC(F)C1C=COC1Cl + hydrogen chloride (Cl),chlorination of a saturated carbon,-31.1,-30.1
FC(F)C1C=COC1 + hydrogen bromide (Br) = FC(F)C1COC(Br)C1,addition of hydrogen bromide to the C=C bond,-17.7,-6.3
Cc1scc2c1CS2 + nitric acid (O[N+](=O)[O-]) = Cc1sc([N+](=O)[O-])c2c1CS2 + water (O),nitration of the aromatic ring with nitric acid,-27.6,-26.3
Cc1scc2c1CS2 + chlorine (ClCl) = Cc1scc2c1C(Cl)S2 + hydrogen chloride (Cl),chlorination of a saturated carbon,-27.7,-27.4
Cc1scc2c1CS2 + chlorine (ClCl) = Cc1sc(Cl)c2c1CS2 + hydrogen chloride (Cl),chlorination of the aromatic ring,-25.0,-24.6
Cc1scc2c1CS2 + chlorine (ClCl) = ClCc1scc2c1CS2 + hydrogen chloride (Cl),chlorination of a saturated carbon,-25.9,-25.1
Cc1scc2c1CS2 + hydrogen peroxide (OO) = Cc1scc2c1CS2=O + water (O),oxidation of the sulfur atom with hydrogen peroxide,-50.2,-49.2
NCc1conn1 + chlorine (ClCl) = NCc1nnoc1Cl + hydrogen chloride (Cl),chlorination of the aromatic ring,-24.7,-24.4
NCc1conn1 + nitric acid (O[N+](=O)[O-]) = NCc1nnoc1[N+](=O)[O-] + water (O),nitration of the aromatic ring with nitric acid,-18.4,-17.0
NCc1conn1 + chlorine (ClCl) = NC(Cl)c1conn1 + hydrogen chloride (Cl),chlorination of a saturated carbon,-31.7,-31.0
NCc1conn1 + methane (C) = methylamine (CN) + Cc1conn1,exchange of groups with methane,3.6,1.6